## Computed tautomeric equilibria (gas phase, 298.15 K, ±1.5 kJ/mol)

{"tautomer_a": "CC(=O)C=Cc1ccc([N+](=O)[O-])cc1", "tautomer_b": "C=C(O)C=Cc1ccc([N+](=O)[O-])cc1", "delta_h_a_to_b_kj_per_mol": 38, "delta_g_a_to_b_kj_per_mol": 40}
{"tautomer_a": "CC([SiH3])=CC=CC(=O)O", "tautomer_b": "C=C([SiH3])C=CCC(=O)O", "delta_h_a_to_b_kj_per_mol": 15, "delta_g_a_to_b_kj_per_mol": 17}
{"tautomer_a": "C=C([SiH3])C=CC=C(O)O", "tautomer_b": "C=C([SiH3])C=CCC(=O)O", "delta_h_a_to_b_kj_per_mol": -80, "delta_g_a_to_b_kj_per_mol": -80}
{"tautomer_a": "C=CC(=C)C(=N)O", "tautomer_b": "C=CC(=C)C(N)=O", "delta_h_a_to_b_kj_per_mol": -47, "delta_g_a_to_b_kj_per_mol": -49}
{"tautomer_a": "C=CC(C)=CC(C)=O", "tautomer_b": "C=CC(=C)CC(C)=O", "delta_h_a_to_b_kj_per_mol": 8, "delta_g_a_to_b_kj_per_mol": 10}
{"tautomer_a": "C=CC(=C)CC(=C)O", "tautomer_b": "C=CC(=C)CC(C)=O", "delta_h_a_to_b_kj_per_mol": -51, "delta_g_a_to_b_kj_per_mol": -53}
{"tautomer_a": "C=CC(=C)C=C(C)O", "tautomer_b": "C=CC(=C)CC(C)=O", "delta_h_a_to_b_kj_per_mol": -31, "delta_g_a_to_b_kj_per_mol": -33}
{"tautomer_a": "C=CC(C)=CC(=C)O", "tautomer_b": "C=CC(=C)CC(C)=O", "delta_h_a_to_b_kj_per_mol": -39, "delta_g_a_to_b_kj_per_mol": -40}